Calculated positions (Å), relaxed positions (Å), forces (kcal/mol/Å, ±0.2) and work on the way back, half of force times distance (kcal/mol), distorted molecules. Atoms in the order of the SMILES, hydrogens last

# CC(=O)CNC(=S)NC(=O)O

atom,x (Å),y (Å),z (Å),x0 (Å),y0 (Å),z0 (Å),Fx (kcal/mol/Å),Fy (kcal/mol/Å),Fz (kcal/mol/Å),work (kcal/mol)
C1,-3.422,-0.342,-0.728,-3.422,-0.342,-0.728,0.5,0.4,-1.2,0.0
C2,-2.105,-0.019,-0.081,-2.105,-0.019,-0.081,-0.5,2.3,-4.1,0.0
O3,-2.015,0.525,0.996,-2.015,0.525,0.996,0.8,-0.3,0.0,0.0
C4,-0.870,-0.416,-0.862,-0.870,-0.416,-0.862,2.1,35.6,-63.5,0.0
N5,0.305,-0.059,-0.122,0.305,-0.059,-0.122,-5.7,-1.1,-4.7,0.0
C6,1.525,-0.300,-0.590,1.525,-0.300,-0.590,2.3,-1.3,-1.4,0.0
S7,1.864,-1.019,-2.045,1.864,-1.019,-2.045,0.2,0.5,0.7,0.0
N8,2.586,0.091,0.225,2.586,0.091,0.225,-1.1,0.6,0.8,0.0
C9,2.519,0.695,1.449,2.519,0.695,1.449,-0.1,-0.3,-0.6,0.0
O10,1.514,1.000,2.046,1.514,1.000,2.046,0.1,-0.1,-0.2,0.0
O11,3.761,0.911,1.915,3.761,0.911,1.915,0.1,0.2,0.1,0.0
H12,-4.234,-0.011,-0.090,-4.234,-0.011,-0.090,-0.4,-0.1,0.5,0.0
H13,-3.489,0.149,-1.700,-3.489,0.149,-1.700,0.1,-0.5,1.0,0.0
H14,-3.498,-1.415,-0.902,-3.498,-1.415,-0.902,0.0,-0.3,0.0,0.0
H15,-0.884,0.173,-2.035,-0.882,0.075,-1.839,0.8,-39.8,78.1,9.6
H16,-0.893,-1.490,-1.068,-0.893,-1.490,-1.068,0.7,3.2,-5.1,0.0
H17,0.186,0.389,0.783,0.186,0.389,0.783,-0.6,1.2,-0.3,0.0
H18,3.495,-0.106,-0.156,3.495,-0.106,-0.156,0.7,-0.2,-0.4,0.0
H19,3.653,1.340,2.771,3.653,1.340,2.771,0.1,0.0,0.1,0.0

Sum of the work: 9.6 kcal/mol. Energy above the relaxed shape: 11.8 kcal/mol

# NCC(N)=S

atom,x (Å),y (Å),z (Å),x0 (Å),y0 (Å),z0 (Å),Fx (kcal/mol/Å),Fy (kcal/mol/Å),Fz (kcal/mol/Å),work (kcal/mol)
N1,-0.920,-0.980,-0.469,-0.943,-1.019,-0.361,77.5,-179.2,175.9,12.1
C2,0.404,-0.590,-0.449,0.414,-0.513,-0.557,-81.0,165.2,-154.7,14.3
C3,0.582,0.741,0.232,0.663,0.782,0.196,110.6,21.0,-44.1,5.7
N4,-0.235,1.063,1.149,-0.232,1.031,1.150,-26.6,26.8,41.1,-0.4
S5,1.942,1.704,-0.120,1.963,1.733,-0.144,-21.3,-17.4,2.3,-0.5
H6,-1.551,-0.711,-1.013,-1.569,-0.651,-1.063,-130.0,84.6,-140.3,7.2
H7,-1.008,-2.035,-0.442,-0.965,-2.025,-0.440,1.4,43.3,4.8,0.3
H8,1.076,-1.207,-0.199,1.121,-1.239,-0.157,103.7,-113.8,57.2,5.4
H9,0.643,-0.383,-1.596,0.686,-0.343,-1.597,10.2,0.2,50.3,0.2
H10,-0.957,0.427,1.251,-1.003,0.389,1.257,-46.1,-27.4,16.7,1.6
H11,-0.120,1.861,1.757,-0.135,1.854,1.716,1.5,-3.2,-9.3,0.2

Sum of the work: 46.0 kcal/mol. Energy above the relaxed shape: 43.9 kcal/mol

# C[S@](=O)[C@@H]1CC[C@@H](C=O)C1

atom,x (Å),y (Å),z (Å),x0 (Å),y0 (Å),z0 (Å),Fx (kcal/mol/Å),Fy (kcal/mol/Å),Fz (kcal/mol/Å),work (kcal/mol)
C1,-1.109,1.323,2.714,-1.319,1.293,2.473,-200.4,44.7,-80.4,30.1
S2,-1.871,0.041,1.381,-1.784,-0.041,1.366,75.2,-70.2,68.4,5.6
O3,-1.199,-1.328,2.010,-1.232,-1.291,1.954,-51.9,68.3,-35.0,3.1
C4,-0.787,0.239,-0.026,-0.694,0.406,-0.017,26.5,118.8,54.3,11.4
C5,-1.027,-0.721,-1.098,-0.918,-0.610,-1.157,70.8,-12.8,-84.6,5.6
C6,0.409,-1.612,-1.334,0.320,-1.507,-1.130,-72.5,111.6,306.6,40.4
C7,1.411,-0.573,-0.642,1.438,-0.532,-0.725,60.3,12.7,-61.8,3.6
C8,1.886,0.350,-1.957,1.825,0.284,-1.929,-88.6,45.1,57.6,2.0
O9,1.350,1.520,-2.061,1.579,1.459,-2.069,68.6,-108.2,-13.0,11.2
C10,0.713,0.191,0.543,0.793,0.309,0.371,6.0,137.9,-210.6,26.5
H11,-2.022,0.963,3.415,-1.861,1.128,3.401,77.0,25.7,-10.8,8.4
H12,-1.614,2.476,2.131,-1.611,2.245,2.033,40.8,-75.0,47.0,6.4
H13,-0.087,1.304,2.644,-0.247,1.256,2.657,50.3,-10.7,18.9,-3.6
H14,-0.970,1.439,-0.357,-0.988,1.412,-0.315,9.4,-75.1,13.3,1.2
H15,-1.864,-1.367,-0.987,-1.842,-1.174,-1.037,-15.5,-8.5,-1.0,-1.0
H16,-1.027,-0.079,-2.016,-0.979,-0.075,-2.104,-18.9,-20.6,9.8,-0.9
H17,0.289,-2.279,-0.159,0.215,-2.264,-0.353,4.6,21.4,-86.6,8.4
H18,0.462,-2.206,-2.075,0.507,-2.007,-2.080,22.3,-86.4,-125.6,-7.8
H19,2.352,-1.066,-0.241,2.328,-1.069,-0.386,-24.5,6.9,-15.4,1.4
H20,2.394,-0.354,-2.717,2.335,-0.278,-2.733,-8.6,40.1,8.9,1.7
H21,0.912,-0.328,1.313,0.882,-0.231,1.315,16.1,-79.5,138.4,-4.0
H22,1.301,1.399,0.567,1.253,1.289,0.466,-47.1,-86.0,1.9,5.8

Sum of the work: 155.6 kcal/mol. Energy above the relaxed shape: 172.8 kcal/mol

# CS[C@H](Br)CC[C@H]1CO1

atom,x (Å),y (Å),z (Å),x0 (Å),y0 (Å),z0 (Å),Fx (kcal/mol/Å),Fy (kcal/mol/Å),Fz (kcal/mol/Å),work (kcal/mol)
C1,2.190,2.593,1.179,2.190,2.593,1.179,0.1,-0.4,-0.2,0.0
S2,2.118,0.826,1.501,2.118,0.826,1.501,-0.2,0.1,0.0,0.0
C3,0.511,0.455,0.821,0.511,0.455,0.821,0.1,0.2,-0.4,0.0
Br4,-0.940,1.350,1.821,-0.940,1.350,1.821,-0.2,0.0,0.2,0.0
C5,0.287,-1.049,0.841,0.287,-1.049,0.841,0.1,0.4,-0.2,0.0
C6,-0.955,-1.501,0.079,-0.955,-1.501,0.079,2.5,-1.4,-0.7,0.0
C7,-0.832,-1.294,-1.401,-0.832,-1.294,-1.401,41.9,-24.7,-27.1,0.0
C8,-1.978,-0.921,-2.226,-1.978,-0.921,-2.226,1.0,-1.2,-0.9,0.0
O9,-0.988,0.051,-1.877,-0.988,0.051,-1.877,1.1,-2.4,1.4,0.0
H10,2.092,2.793,0.114,2.092,2.793,0.114,0.1,0.0,-0.2,0.0
H11,1.409,3.108,1.731,1.409,3.108,1.731,-0.2,0.2,0.3,0.0
H12,3.164,2.933,1.521,3.164,2.933,1.521,0.1,0.1,0.0,0.0
H13,0.414,0.871,-0.178,0.414,0.871,-0.178,0.1,-0.2,0.3,0.0
H14,1.173,-1.513,0.397,1.173,-1.513,0.397,-0.2,-0.1,0.0,0.0
H15,0.235,-1.379,1.879,0.235,-1.379,1.879,0.0,-0.2,0.2,0.0
H16,-1.112,-2.566,0.262,-1.112,-2.566,0.262,0.0,0.1,0.0,0.0
H17,-1.834,-0.971,0.446,-1.834,-0.971,0.446,-0.3,0.4,-0.4,0.0
H18,0.065,-1.874,-1.936,-0.016,-1.821,-1.887,-45.7,29.2,27.8,3.3
H19,-2.939,-0.777,-1.748,-2.939,-0.777,-1.748,-0.2,0.0,0.0,0.0
H20,-1.999,-1.191,-3.273,-1.999,-1.191,-3.273,-0.1,0.0,0.0,0.0

Sum of the work: 3.3 kcal/mol. Energy above the relaxed shape: 3.6 kcal/mol